Calculated conformers (isolated molecules, atoms numbered as in the SMILES, hydrogens last, from a machine-learned potential, ±0.004 eV)

CC(=O)CN(C)[C@@H]1CC[C@H](Oc2ccc(CN)cc2)C1:

conformer: shape | energy above the lowest (eV)
1: C1-C2-C4-N5 -43°; C2-C4-N5-C6 -77°; C4-N5-C7-C8 55°; C9-C10-O11-C12 179°; C10-O11-C12-C13 170° | 0.000
2: C1-C2-C4-N5 -43°; C2-C4-N5-C6 -70°; C4-N5-C7-C8 -59°; C9-C10-O11-C12 78°; C10-O11-C12-C13 179° | 0.039
3: C1-C2-C4-N5 176°; C2-C4-N5-C6 69°; C4-N5-C7-C8 -47°; C9-C10-O11-C12 174°; C10-O11-C12-C13 180° | 0.057
4: C1-C2-C4-N5 -42°; C2-C4-N5-C6 -71°; C4-N5-C7-C8 -65°; C9-C10-O11-C12 168°; C10-O11-C12-C13 -3° | 0.076
5: C1-C2-C4-N5 176°; C2-C4-N5-C6 68°; C4-N5-C7-C8 -52°; C9-C10-O11-C12 165°; C10-O11-C12-C13 -179° | 0.119

C=CCc1ccc(C=O)o1:

1: C1-C2-C3-C4 -118°; C2-C3-C4-C5 16°; C6-C7-C8-O9 0° | 0.000
2: C1-C2-C3-C4 -5°; C2-C3-C4-C5 102°; C6-C7-C8-O9 -1° | 0.010
3: C1-C2-C3-C4 -117°; C2-C3-C4-C5 -113°; C6-C7-C8-O9 0° | 0.012
4: C1-C2-C3-C4 -122°; C2-C3-C4-C5 113°; C6-C7-C8-O9 0° | 0.016

18
C=CCc1ccc(C=O)o1 conformer 1, 0.000 eV
C 0.705 3.351 0.201
C -0.178 2.374 0.400
C 0.145 1.082 1.085
C -0.036 -0.087 0.180
C -0.160 -0.208 -1.173
C -0.285 -1.599 -1.443
C -0.228 -2.227 -0.236
C -0.298 -3.623 0.164
O -0.429 -4.537 -0.622
O -0.078 -1.307 0.767
H 0.423 4.268 -0.294
H 1.730 3.256 0.532
H -1.198 2.493 0.053
H 1.171 1.102 1.456
H -0.505 0.943 1.952
H -0.155 0.604 -1.878
H -0.402 -2.089 -2.393
H -0.222 -3.798 1.250

18
C=CCc1ccc(C=O)o1 conformer 2, 0.010 eV
C -1.694 1.546 -1.079
C -2.273 0.359 -0.915
C -1.701 -0.787 -0.122
C -0.337 -0.541 0.407
C 0.136 -0.197 1.639
C 1.545 -0.055 1.508
C 1.832 -0.323 0.203
C 3.072 -0.357 -0.556
O 4.156 -0.112 -0.072
O 0.685 -0.621 -0.479
H -2.173 2.320 -1.660
H -0.731 1.774 -0.642
H -3.237 0.168 -1.372
H -1.684 -1.683 -0.747
H -2.359 -1.010 0.719
H -0.458 -0.062 2.525
H 2.266 0.205 2.262
H 2.956 -0.624 -1.619

18
C=CCc1ccc(C=O)o1 conformer 3, 0.012 eV
C -2.574 -0.787 -1.687
C -2.192 -0.064 -0.638
C -1.150 1.017 -0.701
C 0.035 0.713 0.146
C 0.538 1.280 1.280
C 1.693 0.528 1.631
C 1.810 -0.446 0.684
C 2.768 -1.520 0.474
O 3.713 -1.724 1.206
O 0.798 -0.340 -0.229
H -3.325 -1.557 -1.595
H -2.140 -0.629 -2.666
H -2.633 -0.249 0.335
H -0.833 1.160 -1.735
H -1.567 1.961 -0.348
H 0.127 2.132 1.792
H 2.359 0.670 2.462
H 2.571 -2.146 -0.411

18
C=CCc1ccc(C=O)o1 conformer 4, 0.016 eV
C -2.655 -1.821 0.883
C -2.070 -0.782 0.292
C -1.066 -0.912 -0.820
C 0.232 -0.267 -0.488
C 1.484 -0.755 -0.261
C 2.308 0.365 0.036
C 1.498 1.459 -0.030
C 1.728 2.880 0.168
O 2.810 3.349 0.452
O 0.223 1.081 -0.351
H -2.432 -2.836 0.584
H -3.374 -1.682 1.677
H -2.307 0.227 0.609
H -1.462 -0.450 -1.728
H -0.883 -1.963 -1.035
H 1.772 -1.791 -0.299
H 3.358 0.382 0.269
H 0.836 3.515 0.042

O=C(c1ccccc1)[C@@]12CCN(C(F)F)CC[C@H]1SCN2:

1: O1-C2-C3-C4 28°; O1-C2-C9-C10 -130°; C11-N12-C13-F14 -61° | 0.000
2: O1-C2-C3-C4 32°; O1-C2-C9-C10 -134°; C11-N12-C13-F14 -169° | 0.010
3: O1-C2-C3-C4 35°; O1-C2-C9-C10 -139°; C11-N12-C13-F14 58° | 0.032
4: O1-C2-C3-C4 151°; O1-C2-C9-C10 -86°; C11-N12-C13-F14 75° | 0.042

C1CC([C@@H]2CC[C@@H]2C2CC2)C1:

1: C2-C3-C4-C5 179°; C6-C7-C8-C9 164° | 0.000
2: C2-C3-C4-C5 36°; C6-C7-C8-C9 165° | 0.033
3: C2-C3-C4-C5 -64°; C6-C7-C8-C9 53° | 0.071
4: C2-C3-C4-C5 33°; C6-C7-C8-C9 48° | 0.083
5: C2-C3-C4-C5 167°; C6-C7-C8-C9 91° | 0.124